**Isomers, calculated (isolated molecules, 298.15 K)**

**C14H25N4O2P (±0.04 eV)**

| isomer | relative enthalpy (eV) |
| --- | --- |
| CO[C@]12CCC[C@H]1CCCN2[C@H](O)c1n[nH]nc1P(C)C | 1.573 |
| CP(C)[C@]1(O)CCN[C@@]1(C(=O)Nc1ccn[nH]1)C(C)(C)C | 0.696 |
| CC[C@H]1CC[C@H](C)[C@@H](NC(=O)Nc2noc(P(C)C)n2)C1 | 0.000 |

**C8H5F (±0.018 eV)**

| isomer | relative enthalpy (eV) |
| --- | --- |
| C#Cc1cccc(F)c1 | 0.010 |
| C#Cc1ccc(F)cc1 | 0.000 |
| C#Cc1ccccc1F | 0.048 |